## Enthalpies of isomers (computed, gas phase, 298.15 K)

### CH4BNO5 (±0.016 eV)

isomer               enthalpy above the lowest of these (eV)
O=C(O)N(O)B(O)O      0.000
O=[N+]([O-])COB(O)O  1.764
O=[N+]([O-])OCB(O)O  4.071

### C9H12FN3O2 (±0.011 eV)

isomer                         enthalpy above the lowest of these (eV)
O=C(C/C=N/O)N[C@@H]1CCCN1C#CF  0.039
O=C(C/C=N\O)N[C@@H]1CCCN1C#CF  0.000

### C12H16N4OSSi (±0.013 eV)

isomer                             enthalpy above the lowest of these (eV)
COc1nnsc1[Si](C)(C)C/C=C/c1cccnn1  0.001
COc1nnsc1[Si](C)(C)C/C=C\c1cccnn1  0.000

### C14H18FN3OS (±0.013 eV)

isomer                                             enthalpy above the lowest of these (eV)
CCO[C@@]12CCC[C@@H](C#Cc3nnns3)[C@@]1(F)[C@@H]2CC  1.107
CCO[C@@]12CCC[C@@H](C#Cc3nnns3)[C@]1(F)[C@H]2CC    0.000
CCO[C@@]12CCC[C@@H](C#Cc3nnns3)[C@]1(F)[C@@H]2CC   0.099

### C11H12N2O (±0.03 eV)

isomer                            enthalpy above the lowest of these (eV)
C#Cc1cccc(NC(=O)CCN)c1            1.564
C#C[C@@H](N)C(=O)NCc1ccccc1       1.887
N#Cc1ccc(CC(=O)CCN)cc1            0.662
NC(=O)/C=C/C=N/Cc1ccccc1          0.880
OCc1nc(Cc2ccccc2)c[nH]1           0.407
N#Cc1ccc(/C=C/[C@@H](O)CN)cc1     1.133
C#C[C@@H](N)c1ccc(NC(C)=O)cc1     1.746
CC(=O)NCCc1cccc(C#N)c1            0.000
CC(=O)NCC#Cc1ccc(N)cc1            1.402
CC(=O)CC[C@@H](C#N)c1ccncc1       0.681
CC(C)(CC#CC#N)c1c[nH]c(O)c1       2.467
N#C[C@@H](Cc1ccc(N)cc1)[C@H]1CO1  1.698

### C4H8FNO3S (±0.02 eV)

isomer                      enthalpy above the lowest of these (eV)
CS(=O)(=O)[C@@H](F)CC(N)=O  0.015
CC(=O)CNS(=O)(=O)CF         0.764
CS(=O)(=O)CC(=O)NCF         0.000
CS(=O)(=O)COC(=N)CF         1.103
CS(=O)(=O)CNC(=O)CF         0.201